Calculated positions (Å) and forces (eV/Å, ±0.009), distorted molecules. Atoms in the order of the SMILES, hydrogens last

**C=C[C@H](OC(=O)C[SiH3])c1ccc(N)cc1**

Energy above the relaxed shape: 0.246 eV

30
positions, forces
C -1.572 2.616 1.690 -0.014 0.023 0.009
C -0.762 1.714 2.237 0.002 -0.036 -0.008
C -0.447 0.370 1.650 0.005 -0.003 -0.007
O 0.997 0.247 1.739 -0.037 0.025 -0.006
C 1.470 -1.015 1.742 0.135 0.017 0.084
O 0.772 -1.995 1.789 -0.089 -0.062 -0.030
C 2.961 -1.027 1.631 -0.083 -0.371 -0.496
Si 3.462 -1.170 -0.225 1.620 3.728 1.842
C -0.897 0.164 0.233 -0.002 -0.019 0.035
C -1.906 -0.745 -0.066 0.014 0.017 -0.029
C -2.338 -0.930 -1.373 0.019 0.015 0.004
C -1.751 -0.216 -2.418 0.016 0.019 0.042
N -2.213 -0.357 -3.727 -0.018 -0.030 -0.041
C -0.729 0.691 -2.122 -0.007 -0.018 0.006
C -0.312 0.878 -0.813 -0.029 -0.017 -0.027
H -2.051 2.443 0.737 -0.002 -0.002 -0.013
H -1.778 3.549 2.195 -0.001 -0.002 0.000
H -0.297 1.908 3.195 0.011 0.008 0.013
H -0.878 -0.414 2.276 0.001 0.012 -0.003
H 3.382 -0.135 2.096 0.073 -0.020 -0.254
H 3.341 -1.917 2.130 -0.045 0.010 0.071
H 4.977 -1.080 -0.216 -0.666 -0.301 -0.143
H 2.984 -2.289 -0.822 -0.977 -2.276 -1.177
H 3.000 0.118 -0.881 0.062 -0.745 0.106
H -2.352 -1.327 0.730 -0.004 -0.001 0.007
H -3.127 -1.638 -1.588 -0.013 -0.017 -0.002
H -1.532 -0.134 -4.433 -0.004 0.003 0.006
H -2.660 -1.240 -3.915 0.010 0.021 0.007
H -0.265 1.253 -2.922 0.003 0.004 -0.007
H 0.481 1.581 -0.600 0.021 0.017 0.011

**C=CC[C@H]1CC[C@@H]1OC**

Energy above the relaxed shape: 0.277 eV

23
positions, forces
C 3.235 -1.715 -0.720 1.177 -0.026 -0.189
C 2.075 -1.843 -0.104 -0.093 -0.977 0.962
C 0.792 -1.308 -0.607 -0.789 -0.389 0.174
C 0.219 -0.273 0.315 -0.719 -0.754 2.035
C 0.909 1.064 0.522 1.132 0.860 0.076
C -0.458 1.755 0.637 -0.569 -0.210 -0.143
C -1.066 0.473 -0.056 1.379 1.291 -0.273
O -2.226 -0.037 0.436 -1.642 -0.248 0.245
C -3.368 0.760 0.099 0.736 -0.629 -2.017
H 4.180 -2.105 -0.342 -0.438 -0.006 0.143
H 3.332 -1.198 -1.655 -0.178 0.235 -0.358
H 2.057 -2.408 0.848 -0.115 0.441 -0.534
H 0.917 -0.886 -1.577 0.356 0.532 -0.863
H 0.031 -2.089 -0.764 0.284 -0.052 0.315
H 0.033 -0.719 1.345 0.158 0.332 -1.112
H 1.670 1.194 1.332 -0.824 -0.231 -0.589
H 1.378 1.382 -0.402 0.271 0.010 -0.249
H -0.637 2.722 0.138 0.274 -0.380 0.312
H -0.778 1.791 1.680 -0.146 0.057 -0.111
H -1.097 0.628 -1.149 -0.166 -0.015 0.093
H -4.234 0.241 0.454 -0.375 -0.097 0.499
H -3.287 1.771 0.475 -0.005 0.205 0.272
H -3.486 0.810 -1.039 0.295 0.052 1.315

**O[C@H]1N[C@H]1c1ccc(Cl)cc1**

Energy above the relaxed shape: 1.372 eV

19
positions, forces
O 2.674 0.637 -0.174 1.578 1.075 -1.774
C 2.164 -0.160 -1.124 -0.179 -3.071 -0.155
N 1.859 -1.607 -0.737 -0.512 1.528 0.115
C 0.771 -0.727 -1.266 2.065 0.972 1.932
C -0.158 -0.177 -0.243 -2.712 0.012 -1.871
C -0.341 -0.581 1.042 3.823 -1.563 2.343
C -1.225 -0.016 1.964 2.638 -1.687 -4.508
C -2.126 0.788 1.453 -2.826 2.197 1.685
Cl -3.285 1.451 2.532 -0.762 0.393 0.654
C -2.179 1.198 0.187 1.357 0.308 -4.718
C -1.173 0.671 -0.705 -1.026 1.498 -0.031
H 2.181 0.612 0.588 -1.858 -0.136 2.721
H 2.813 -0.138 -1.952 0.260 0.343 -1.190
H 2.197 -2.216 -1.460 0.021 -0.224 -0.294
H 0.434 -0.877 -2.259 -0.566 -0.100 -0.631
H 0.517 -1.250 1.407 -1.630 0.635 -0.230
H -1.190 -0.327 2.888 -0.046 -1.319 4.748
H -2.917 1.929 -0.202 0.542 -0.759 0.499
H -1.161 0.985 -1.765 -0.166 -0.103 0.707

**CN(C)C[C@H](N)Cl**

Energy above the relaxed shape: 0.227 eV

18
positions, forces
C 1.769 -0.306 -0.725 -1.094 -1.608 -1.010
N 0.576 0.271 -0.163 -0.406 0.954 0.017
C 0.919 1.479 0.618 -1.213 -1.148 -0.057
C -0.217 -0.682 0.607 0.547 -0.481 -0.713
C -1.692 -0.596 0.234 -0.216 -1.599 0.504
N -1.843 -0.671 -1.180 -1.289 0.273 0.623
Cl -2.475 0.839 1.075 0.008 0.203 -0.219
H 1.495 -1.156 -1.426 0.253 0.885 0.877
H 2.284 0.405 -1.325 0.467 0.711 -0.329
H 2.415 -0.695 0.038 0.716 -0.289 0.506
H 0.011 1.906 1.058 0.350 -0.031 -0.240
H 1.593 1.194 1.394 0.633 -0.135 1.023
H 1.429 2.180 0.010 0.240 0.738 -0.740
H 0.140 -1.712 0.316 -0.536 0.930 0.469
H -0.094 -0.528 1.682 0.014 -0.179 0.042
H -2.222 -1.442 0.730 0.321 0.619 -0.497
H -1.270 0.058 -1.571 0.092 0.243 -0.336
H -2.840 -0.538 -1.433 1.115 -0.088 0.084